Isomers of C16H24N4O2 (computed, isolated molecules, 298.15 K, machine-learned potential, ±1.3 kJ/mol)

isomer	enthalpy above the lowest of these (kJ/mol)
CCO[C@H]1Cc2[nH]nnc2[C@@H]1CNC(=O)[C@H]1C[C@@H]2CCC[C@@H]21	0.0
CCO[C@H]1Cc2[nH]nnc2[C@H]1CNC(=O)[C@H]1C[C@@H]2CCC[C@@H]21	10.1
CCO[C@H]1Cc2[nH]nnc2[C@@H]1CNC(=O)[C@H]1C[C@H]2CCC[C@@H]21	84.9